# Enthalpies of isomers, computed (gas phase, 298.15 K)

## C9H12 (±0.8 kJ/mol)

isomer	ΔH relative to the lowest isomer listed (kJ/mol)
C#CC[C@@H]1C[C@H]1C(=C)C	0.0
C#CC[C@@H]1C[C@@H]1C(=C)C	0.8

## C8H10ClNS (±0.9 kJ/mol)

isomer	ΔH relative to the lowest isomer listed (kJ/mol)
C[C@@H]1[C@@H]2[C@H]1[C@@H](Cl)CS[C@@H]2C#N	0.0
C[C@@H]1[C@H]2[C@H]1[C@@H](C#N)SC[C@@H]2Cl	83.6
C[C@@H]1[C@@H]2[C@@H]1[C@H](C#N)SC[C@H]2Cl	84.0
C[C@@H]1[C@@H]2[C@@H]1[C@@H](Cl)CS[C@H]2C#N	92.9

## C13H21F2N3O3S (±1.3 kJ/mol)

isomer	ΔH relative to the lowest isomer listed (kJ/mol)
CO[C@@H]1CNC[C@H](C(F)F)C[C@@](NO)(OCc2cncs2)C1	0.0
CO[C@@H]1CNC[C@@H](C(F)F)C[C@@](NO)(OCc2cncs2)C1	1.3
CO[C@@H]1CNC[C@@H](C(F)F)C[C@](NO)(OCc2cncs2)C1	2.5
CO[C@@H]1CNC[C@H](C(F)F)C[C@](NO)(OCc2cncs2)C1	8.3

## C7H9N7O2 (±1.1 kJ/mol)

isomer	ΔH relative to the lowest isomer listed (kJ/mol)
C[C@H]([C@@H](C)c1nnno1)n1nnnc1C=O	0.0
C[C@@H](c1nnno1)[C@H](C)n1nnnc1C=O	1.7

## C14H24O2S3 (±1.2 kJ/mol)

isomer	ΔH relative to the lowest isomer listed (kJ/mol)
CC(=O)C1([C@@H](C)[C@H]2CCC[C@@H](CO)CS2)CSSC1	0.0
CC(=O)C1([C@@H](C)[C@H]2CCC[C@H](CO)CS2)CSSC1	7.4
CC(=O)C1([C@@H](C)[C@@H]2CCC[C@H](CO)CS2)CSSC1	8.3
CC(=O)C1([C@@H](C)[C@@H]2CCC[C@@H](CO)CS2)CSSC1	9.6

## C11H17F3OS2 (±1.1 kJ/mol)

isomer	ΔH relative to the lowest isomer listed (kJ/mol)
FC(F)(F)O[C@@H]1CCCC[C@H]2S[C@@H](S)C[C@H]2C1	0.0
FC(F)(F)O[C@@H]1CCCC[C@H]2S[C@@H](S)C[C@@H]2C1	0.1
FC(F)(F)O[C@@H]1CCCC[C@@H]2S[C@@H](S)C[C@H]2C1	3.2
FC(F)(F)O[C@@H]1CCCC[C@@H]2S[C@H](S)C[C@@H]2C1	4.2

## C5H9NO (±1.4 kJ/mol)

isomer	ΔH relative to the lowest isomer listed (kJ/mol)
C=CCO/C=C\N	0.0
O/N=C/CC1CC1	79.0

## C7H17N2PS (±2 kJ/mol)

isomer	ΔH relative to the lowest isomer listed (kJ/mol)
CP(C)NC(=S)NC(C)(C)C	0.0
CN(C)[C@@H]1SCCN1P(C)C	118.3